Isomers of C8H13NO, calculated (isolated molecules, 298.15 K, ±0.009 eV)

isomer: ΔH relative to the lowest isomer listed (eV)
C=C/C=C(/N)C(=O)C(C)C: 0.236
C=C/C=C(\N)C(=O)C(C)C: 0.000